Computed bond dissociation enthalpy by substituent (isolated molecules, 298.15 K, ±0.5 kcal/mol):

substituent,molecule,product,bond dissociation enthalpy (kcal/mol)
propargyl,C#CCC(O)CNC(C)=O,C#CC[CH]O + [CH2]NC(C)=O,83.8
amino,CC(=O)NCC(N)O,[CH2]NC(C)=O + N[CH]O,83.7
cyanomethyl,CC(=O)NCC(O)CC#N,[CH2]NC(C)=O + N#CC[CH]O,86.0
hydroxymethyl,CC(=O)NCC(O)CO,[CH2]NC(C)=O + O[CH]CO,84.8
hydroxy,CC(=O)NCC(O)O,[CH2]NC(C)=O + O[CH]O,87.8
H,CC(=O)NCCO,[CH2]NC(C)=O + [CH2]O,82.4
trimethylsilyl,CC(=O)NCC(O)[Si](C)(C)C,[CH2]NC(C)=O + C[Si](C)(C)[CH]O,77.0
chloromethyl,CC(=O)NCC(O)CCl,[CH2]NC(C)=O + O[CH]CCl,82.8

substituent	molecule	product	bond dissociation enthalpy (kcal/mol)
4-nitrophenyl	O=[N+]([O-])c1ccc(C(CO)CO)cc1	[CH2]C(CO)c1ccc([N+](=O)[O-])cc1 + [OH]	94.4
methylsulfonyl	CS(=O)(=O)C(CO)CO	[CH2]C(CO)S(C)(=O)=O + [OH]	94.4
4-methoxyphenyl	COc1ccc(C(CO)CO)cc1	[CH2]C(CO)c1ccc(OC)cc1 + [OH]	94.3
carboxymethyl	O=C(O)CC(CO)CO	[CH2]C(CO)CC(=O)O + [OH]	96.6
chloro	OCC(Cl)CO	[OH] + [CH2]C(Cl)CO	94.0
2-oxopropyl	CC(=O)CC(CO)CO	[CH2]C(CO)CC(C)=O + [OH]	97.1
mercapto	OCC(S)CO	[OH] + [CH2]C(S)CO	94.4
ethynyl	C#CC(CO)CO	C#CC([CH2])CO + [OH]	95.4
bromo	OCC(Br)CO	[OH] + [CH2]C(Br)CO	92.3
difluoromethyl	OCC(CO)C(F)F	[OH] + [CH2]C(CO)C(F)F	94.7
benzyl	OCC(CO)Cc1ccccc1	[OH] + [CH2]C(CO)Cc1ccccc1	95.3
H	OCCCO	[OH] + [CH2]CCO	95.9
acetamido	CC(=O)NC(CO)CO	[CH2]C(CO)NC(C)=O + [OH]	96.6
carboxy	O=C(O)C(CO)CO	[CH2]C(CO)C(=O)O + [OH]	96.6
4-pyridyl	OCC(CO)c1ccncc1	[OH] + [CH2]C(CO)c1ccncc1	94.5
trifluoromethyl	OCC(CO)C(F)(F)F	[OH] + [CH2]C(CO)C(F)(F)F	95.1
4-fluorophenyl	OCC(CO)c1ccc(F)cc1	[OH] + [CH2]C(CO)c1ccc(F)cc1	94.5
fluoromethyl	OCC(CO)CF	[OH] + [CH2]C(CO)CF	95.9
dihydroxyboryl	OCC(CO)B(O)O	[OH] + [CH2]C(CO)B(O)O	95.2
4-(trifluoromethyl)phenyl	OCC(CO)c1ccc(C(F)(F)F)cc1	[OH] + [CH2]C(CO)c1ccc(C(F)(F)F)cc1	94.4
propynyl	CC#CC(CO)CO	[CH2]C(C#CC)CO + [OH]	95.5
ethyl	CCC(CO)CO	[CH2]C(CC)CO + [OH]	95.2
2-thienyl	OCC(CO)c1cccs1	[OH] + [CH2]C(CO)c1cccs1	94.3
hydroxymethyl	OCC(CO)CO	[OH] + [CH2]C(CO)CO	95.1
4-chlorophenyl	OCC(CO)c1ccc(Cl)cc1	[OH] + [CH2]C(CO)c1ccc(Cl)cc1	94.5
4-cyanophenyl	N#Cc1ccc(C(CO)CO)cc1	[CH2]C(CO)c1ccc(C#N)cc1 + [OH]	94.5
formyl	O=CC(CO)CO	[CH2]C(C=O)CO + [OH]	96.0
cyano	N#CC(CO)CO	[CH2]C(C#N)CO + [OH]	95.3
dimethylamino	CN(C)C(CO)CO	[CH2]C(CO)N(C)C + [OH]	94.9
propargyl	C#CCC(CO)CO	C#CCC([CH2])CO + [OH]	96.0
cyclopropyl	OCC(CO)C1CC1	[OH] + [CH2]C(CO)C1CC1	94.9
carbamoyl	NC(=O)C(CO)CO	[CH2]C(CO)C(N)=O + [OH]	95.9
trifluoromethoxy	OCC(CO)OC(F)(F)F	[OH] + [CH2]C(CO)OC(F)(F)F	94.7
hydroxy	glycerol, OCC(O)CO	[OH] + [CH2]C(O)CO	96.2
2-furyl	OCC(CO)c1ccco1	[OH] + [CH2]C(CO)c1ccco1	96.4
methoxycarbonyl	COC(=O)C(CO)CO	[CH2]C(CO)C(=O)OC + [OH]	96.8
dimethylphosphino	CP(C)C(CO)CO	[CH2]C(CO)P(C)C + [OH]	93.9
phenoxy	OCC(CO)Oc1ccccc1	[OH] + [CH2]C(CO)Oc1ccccc1	93.4
nitro	O=[N+]([O-])C(CO)CO	[CH2]C(CO)[N+](=O)[O-] + [OH]	95.5
chloromethyl	OCC(CO)CCl	[OH] + [CH2]C(CO)CCl	95.7

substituent,molecule,product,bond dissociation enthalpy (kcal/mol)
hydroxy,CC(=O)CCC(=O)O,[CH2]CC(C)=O + O=[C]O,94.3
amino,CC(=O)CCC(N)=O,[CH2]CC(C)=O + N[C]=O,89.2
formyl,CC(=O)CCC(=O)C=O,[CH2]CC(C)=O + O=[C]C=O,85.2
4-cyanophenyl,CC(=O)CCC(=O)c1ccc(C#N)cc1,[CH2]CC(C)=O + N#Cc1ccc([C]=O)cc1,87.0
H,CC(=O)CCC=O,[CH2]CC(C)=O + [CH]=O,85.2
hydroxymethyl,CC(=O)CCC(=O)CO,[CH2]CC(C)=O + O=[C]CO,88.8
dimethylamino,CC(=O)CCC(=O)N(C)C,[CH2]CC(C)=O + CN(C)[C]=O,87.4
carboxy,CC(=O)CCC(=O)C(=O)O,[CH2]CC(C)=O + O=[C]C(=O)O,89.6
fluoro,CC(=O)CCC(=O)F,[CH2]CC(C)=O + O=[C]F,97.8
dimethylphosphino,CC(=O)CCC(=O)P(C)C,[CH2]CC(C)=O + CP(C)[C]=O,79.3
methoxy,COC(=O)CCC(C)=O,CO[C]=O + [CH2]CC(C)=O,95.3
chloro,CC(=O)CCC(=O)Cl,[CH2]CC(C)=O + O=[C]Cl,88.2
2-hydroxyethyl,CC(=O)CCC(=O)CCO,[CH2]CC(C)=O + O=[C]CCO,88.1